## Reaction thermochemistry (calculated, isolated molecules, 298.15 K, ±3 kJ/mol)

reaction	type	heat of reaction (kJ/mol)	Gibbs energy of reaction (kJ/mol)
CCN1COC2CC(C#N)(C(C)(C)C)CC21 + ClCl (chlorine) = CC(Cl)N1COC2CC(C#N)(C(C)(C)C)CC21 + Cl (hydrogen chloride)	chlorination of a saturated carbon	-145.7	-142.6
CCN1COC2CC(C#N)(C(C)(C)C)CC21 + O (water) = CCN1COC2CC(C(N)=O)(C(C)(C)C)CC21	addition of water to the C≡N bond	-55.7	-6.1
CCN1COC2CC(C#N)(C(C)(C)C)CC21 + ClCl (chlorine) = CC(C)(C)C1(C#N)CC2OCN(CCCl)C2C1 + Cl (hydrogen chloride)	chlorination of a saturated carbon	-116.0	-112.4
CCN1COC2CC(C#N)(C(C)(C)C)CC21 + C (methane) = CC (ethane) + CCN1COC2CC(C#N)(C(C)C)CC21	exchange of groups with methane	13.3	6.9
O=C(CO)c1cccc([N+](=O)[O-])c1 + O[N+](=O)[O-] (nitric acid) = O=C(CO)c1cccc([N+](=O)[O-])c1[N+](=O)[O-] + O (water)	nitration of the aromatic ring with nitric acid	-56.5	-50.3
O=C(CO)c1cccc([N+](=O)[O-])c1 + ClCl (chlorine) = O=C(CO)c1ccc(Cl)c([N+](=O)[O-])c1 + Cl (hydrogen chloride)	chlorination of the aromatic ring	-91.5	-89.5
O=C(CO)c1cccc([N+](=O)[O-])c1 + ClCl (chlorine) = O=C(c1cccc([N+](=O)[O-])c1)C(O)Cl + Cl (hydrogen chloride)	chlorination of a saturated carbon	-128.2	-124.3
O=C(CO)c1cccc([N+](=O)[O-])c1 + 3 [H][H] (hydrogen) = Nc1cccc(C(=O)CO)c1 + 2 O (water)	reduction of the nitro group with hydrogen	-466.7	-453.0
O=C(CO)c1cccc([N+](=O)[O-])c1 + CN (methylamine) = CN=C(CO)c1cccc([N+](=O)[O-])c1 + O (water)	imine formation with methylamine	-2.9	2.9
O=C(CO)c1cccc([N+](=O)[O-])c1 + ClCl (chlorine) = O=C(CO)c1cc([N+](=O)[O-])ccc1Cl + Cl (hydrogen chloride)	chlorination of the aromatic ring	-96.6	-95.7
O=C(CO)c1cccc([N+](=O)[O-])c1 = O=CC(=O)c1cccc([N+](=O)[O-])c1 + [H][H] (hydrogen)	loss of hydrogen from the alcohol	107.2	68.9
O=C(CO)c1cccc([N+](=O)[O-])c1 + NO (hydroxylamine) = O=[N+]([O-])c1cccc(C(CO)=NO)c1 + O (water)	oxime formation	-33.6	-26.8
CN(C)COC(=O)NCCN + ClCl (chlorine) = CN(C)C(Cl)OC(=O)NCCN + Cl (hydrogen chloride)	chlorination of a saturated carbon	-141.8	-138.4
CN(C)COC(=O)NCCN + C (methane) = CCNC(=O)OCN(C)C + CN (methylamine)	exchange of groups with methane	18.4	10.0
CN(C)COC(=O)NCCN + ClCl (chlorine) = CN(C)COC(=O)NC(Cl)CN + Cl (hydrogen chloride)	chlorination of a saturated carbon	-139.7	-134.2
CN(C)COC(=O)NCCN + O (water) = CN(C)COC(=O)O + NCCN	hydrolysis of the C(=O)-N bond	34.5	29.3
CN(C)COC(=O)NCCN + O (water) = CN(C)CO + NCCNC(=O)O	hydrolysis of the C(=O)-O bond	10.7	4.8
CN(C)COC(=O)NCCN + C (methane) = CCN (ethylamine) + CNC(=O)OCN(C)C	exchange of groups with methane	19.9	7.3